# Torsional energies of C=C[C@@H]1C[C@@H]1SC, calculated (isolated molecules, the rest relaxed at each angle, atoms numbered as in the SMILES, hydrogens last, ±0.004 eV)

{"c4_c5_s6_c7_angle_degrees": -120, "relative_energy_ev": 0.101}
{"c4_c5_s6_c7_angle_degrees": -60, "relative_energy_ev": 0.310}
{"c4_c5_s6_c7_angle_degrees": 0, "relative_energy_ev": 0.177}
{"c4_c5_s6_c7_angle_degrees": 60, "relative_energy_ev": 0.056}
{"c4_c5_s6_c7_angle_degrees": 120, "relative_energy_ev": 0.147}
{"c4_c5_s6_c7_angle_degrees": 180, "relative_energy_ev": 0.086}